Tautomeric equilibria, calculated (gas phase, 298.15 K, machine-learned potential, ±0.4 kcal/mol)

tautomer A	tautomer B	ΔH (A to B) (kcal/mol)	ΔG (A to B) (kcal/mol)
CSc1cc(C(F)(F)F)n[nH]1	CSc1cc(C(F)(F)F)[nH]n1	0.0	0.0
CC(=O)NCSCC=O	C=C(O)NCSCC=O	24.4	25.2
CC(=O)NCSCC=O	C=C(O)NCSC=CO	29.6	31.0
CC(=O)NCSCC=O	CC(O)=NCSCC=O	11.1	13.0
CC(=O)NCSCC=O	CC(=O)NCSC=CO	4.1	4.8